Reaction enthalpies from bond strengths, computed (isolated molecules, 298.15 K, bond dissociation enthalpies in kJ/mol, ±2 kJ/mol):

O=C(O)CC=CS + C → CCC=CS + O=CO
Broken: C-C in O=C(O)CC=CS 314.9, C-H in C 438.0
Formed: C-C in CCC=CS 302.9, C-H in O=CO 411.6
ΔH = 752.9 - 714.5 = 38.4 kJ/mol

CCC1CC(O)CO1 + CCl → CO + CCC1CC(Cl)CO1
Broken: O-C in CCC1CC(O)CO1 394.7, C-Cl in CCl 349.7
Formed: O-C in CO 384.1, C-Cl in CCC1CC(Cl)CO1 347.2
ΔH = 744.4 - 731.3 = 13.1 kJ/mol

ClC1C=CCC=C1 + C → CCl + C1=CCC=CC1
Broken: Cl-C in ClC1C=CCC=C1 255.3, C-H in C 438.0
Formed: Cl-C in CCl 349.7, C-H in C1=CCC=CC1 316.4
ΔH = 693.3 - 666.1 = 27.2 kJ/mol

SC=Cc1cccs1 + CCl → C + SC=Cc1cc(Cl)cs1
Broken: H-C in SC=Cc1cccs1 484.0, C-Cl in CCl 349.7
Formed: H-C in C 438.0, C-Cl in SC=Cc1cc(Cl)cs1 409.8
ΔH = 833.7 - 847.8 = -14.1 kJ/mol